Geometry (computed, isolated molecules, Å, at the energy minimum)

24
C9H11NO2S
H -1.4923 1.9402 -2.4580
O 3.0471 0.2852 -0.9220
H 0.7719 -2.4302 -0.0008
N 1.6926 -0.6863 0.6393
S 1.1185 -0.7390 2.2309
C -0.3349 -0.7606 -0.7598
C 2.6845 0.1615 0.2270
O 3.2252 0.8640 1.2419
C 0.1169 0.7535 2.3231
C 0.9598 -1.4327 -0.3928
C -2.7159 0.5832 -1.3293
H 3.9125 1.3978 0.8282
C -0.3240 0.3855 -1.5574
C -1.5084 1.0542 -1.8392
H -3.6697 -0.9351 -0.1499
H 0.7450 1.6320 2.2012
C -1.5463 -1.2318 -0.2611
H -3.6369 1.1044 -1.5488
C -2.7341 -0.5631 -0.5435
H -1.5564 -2.1181 0.3600
H -0.6821 0.7378 1.5864
H 0.6185 0.7485 -1.9471
H 1.6190 -1.5054 -1.2539
H -0.3104 0.7547 3.3257

Structure: CSN(Cc1ccccc1)C(=O)O